Calculated positions (Å), relaxed molecules. Atoms in the order of the SMILES, hydrogens last

atom x y z
C1 0.270 -3.362 -0.051
C2 0.129 -2.117 0.409
C3 1.124 -1.461 1.316
C4 -1.075 -1.296 0.035
N5 -0.709 -0.117 -0.737
C6 -0.676 1.119 -0.213
O7 -0.984 1.355 0.955
C8 -0.269 2.226 -1.159
C9 0.585 3.330 -0.539
O10 1.374 3.946 -1.203
O11 0.363 3.594 0.743
H12 -0.470 -3.808 -0.701
H13 1.124 -3.966 0.222
H14 1.511 -0.541 0.873
H15 1.963 -2.121 1.524
H16 0.654 -1.179 2.260
H17 -1.776 -1.892 -0.548
H18 -1.581 -0.929 0.926
H19 -0.373 -0.245 -1.676
H20 0.253 1.856 -2.037
H21 -1.190 2.707 -1.498
H22 -0.244 2.906 1.097

Bonds of each atom but hydrogen, with their lengths:
C1: C2 1.335, H12 1.081, H13 1.081
C2: C1 1.335, C3 1.498, C4 1.505
C3: C2 1.498, H14 1.092, H15 1.088, H16 1.092
C4: C2 1.505, N5 1.456, H17 1.089, H18 1.088
N5: C4 1.456, C6 1.343, H19 1.005
C6: N5 1.343, O7 1.231, C8 1.512
O7: C6 1.231
C8: C6 1.512, C9 1.527, H20 1.086, H21 1.093
C9: C8 1.527, O10 1.201, O11 1.328
O10: C9 1.201
O11: C9 1.328, H22 0.983

Double bonds: C1=C2, C6=O7, C9=O10

SMILES: C=C(C)CNC(=O)CC(=O)O

---

atom x y z
C1 -0.620 -1.838 3.053
S2 0.773 -1.779 1.928
O3 2.019 -1.943 2.751
C4 0.708 0.031 1.555
N5 -0.461 0.353 0.818
C6 -0.409 0.407 -0.590
C7 -1.303 1.232 -1.273
C8 -1.308 1.284 -2.657
C9 -0.413 0.517 -3.406
N10 -0.461 0.526 -4.807
C11 0.477 -0.307 -2.723
C12 0.479 -0.366 -1.333
C13 0.765 0.840 2.853
O14 0.003 1.750 3.050
O15 1.696 0.475 3.721
H16 -0.779 -2.884 3.305
H17 -0.388 -1.263 3.947
H18 -1.487 -1.438 2.530
H19 1.641 0.191 1.004
H20 -0.928 1.143 1.244
H21 -2.002 1.840 -0.712
H22 -2.012 1.931 -3.163
H23 -0.815 1.386 -5.192
H24 0.413 0.280 -5.242
H25 1.172 -0.921 -3.280
H26 1.169 -1.040 -0.843
H27 2.072 -0.405 3.463

Bonds of each atom but hydrogen, with their lengths:
C1: S2 1.792, H16 1.088, H17 1.088, H18 1.089
S2: C1 1.792, O3 1.502, C4 1.849
O3: S2 1.502
C4: S2 1.849, N5 1.419, C13 1.531, H19 1.095
N5: C4 1.419, C6 1.410, H20 1.012
C6: N5 1.410, C7 1.395, C12 1.392
C7: C6 1.395, C8 1.385, H21 1.083
C8: C7 1.385, C9 1.397, H22 1.082
C9: C8 1.397, N10 1.402, C11 1.392
N10: C9 1.402, H23 1.007, H24 1.007
C11: C9 1.392, C12 1.391, H25 1.082
C12: C6 1.392, C11 1.391, H26 1.082
C13: C4 1.531, O14 1.203, O15 1.324
O14: C13 1.203
O15: C13 1.324, H27 0.991

Double bonds: S2=O3, C13=O14
Aromatic bonds: C6:C7, C6:C12, C7:C8, C8:C9, C9:C11, C11:C12

SMILES: C[S@](=O)[C@@H](Nc1ccc(N)cc1)C(=O)O

---

atom x y z
C1 2.409 -2.251 0.928
O2 2.236 -1.830 2.274
C3 1.331 -0.865 2.473
C4 0.559 -0.259 1.554
C5 -0.364 0.776 1.984
N6 -1.169 1.451 1.253
C7 -1.192 1.187 -0.136
C8 -2.052 0.220 -0.655
C9 -2.110 -0.011 -2.025
C10 -1.303 0.739 -2.861
F11 -1.355 0.519 -4.188
C12 -0.449 1.711 -2.375
C13 -0.400 1.936 -1.004
H14 3.169 -3.024 0.949
H15 1.478 -2.653 0.530
H16 2.741 -1.417 0.309
H17 1.273 -0.597 3.521
H18 0.601 -0.516 0.506
H19 -0.373 1.007 3.048
H20 -2.679 -0.347 0.019
H21 -2.769 -0.756 -2.444
H22 0.161 2.280 -3.061
H23 0.253 2.697 -0.599

Bonds of each atom but hydrogen, with their lengths:
C1: O2 1.421, H14 1.084, H15 1.089, H16 1.090
O2: C1 1.421, C3 1.338
C3: O2 1.338, C4 1.345, H17 1.083
C4: C3 1.345, C5 1.452, H18 1.080
C5: C4 1.452, N6 1.280, H19 1.089
N6: C5 1.280, C7 1.414
C7: N6 1.414, C8 1.394, C13 1.393
C8: C7 1.394, C9 1.391, H20 1.081
C9: C8 1.391, C10 1.383, H21 1.079
C10: C9 1.383, F11 1.346, C12 1.382
F11: C10 1.346
C12: C10 1.382, C13 1.390, H22 1.080
C13: C7 1.393, C12 1.390, H23 1.081

Double bonds: C3=C4, C5=N6
Aromatic bonds: C7:C8, C7:C13, C8:C9, C9:C10, C10:C12, C12:C13

SMILES: CO/C=C/C=N\c1ccc(F)cc1

---

atom x y z
C1 -2.515 1.317 -0.484
S2 -0.815 1.881 -0.599
O3 -0.065 0.824 -1.317
C4 -0.403 1.753 1.176
C5 -0.804 0.432 1.771
O6 -1.637 0.313 2.618
O7 -0.296 -0.699 1.176
C8 0.973 -0.725 0.630
O9 1.850 0.000 0.998
C10 1.090 -1.828 -0.377
C11 2.277 -1.584 -1.282
Cl12 2.438 -2.931 -2.440
H13 -2.533 0.282 -0.149
H14 -3.066 1.960 0.199
H15 -2.927 1.392 -1.487
H16 0.669 1.920 1.231
H17 -0.945 2.541 1.692
H18 0.167 -1.879 -0.948
H19 1.202 -2.768 0.166
H20 2.139 -0.674 -1.855
H21 3.203 -1.527 -0.721

Bonds of each atom but hydrogen, with their lengths:
C1: S2 1.795, H13 1.088, H14 1.088, H15 1.087
S2: C1 1.795, O3 1.482, C4 1.827
O3: S2 1.482
C4: S2 1.827, C5 1.503, H16 1.086, H17 1.087
C5: C4 1.503, O6 1.194, O7 1.375
O6: C5 1.194
O7: C5 1.375, C8 1.382
C8: O7 1.382, O9 1.196, C10 1.498
O9: C8 1.196
C10: C8 1.498, C11 1.512, H18 1.087, H19 1.091
C11: C10 1.512, Cl12 1.784, H20 1.084, H21 1.084
Cl12: C11 1.784

Double bonds: S2=O3, C5=O6, C8=O9

SMILES: C[S@](=O)CC(=O)OC(=O)CCCl

---

atom x y z
C1 1.319 -0.331 -2.024
N2 1.628 -0.706 -0.656
C3 2.425 0.197 0.026
C4 2.715 0.319 1.324
F5 2.184 -0.465 2.295
C6 0.532 -1.381 0.038
C7 -0.690 -0.516 0.239
C8 -0.785 0.348 1.332
C9 -1.885 1.184 1.488
C10 -2.888 1.142 0.538
F11 -3.954 1.948 0.682
C12 -2.838 0.293 -0.552
C13 -1.729 -0.534 -0.690
H14 0.576 0.471 -2.092
H15 2.230 -0.011 -2.525
H16 0.932 -1.203 -2.548
H17 2.955 0.897 -0.606
H18 3.404 1.052 1.704
H19 0.902 -1.745 0.991
H20 0.264 -2.247 -0.569
H21 0.000 0.359 2.072
H22 -1.972 1.853 2.331
H23 -3.649 0.285 -1.264
H24 -1.677 -1.209 -1.536

Bonds of each atom but hydrogen, with their lengths:
C1: N2 1.452, H14 1.095, H15 1.088, H16 1.088
N2: C1 1.452, C3 1.384, C6 1.462
C3: N2 1.384, C4 1.336, H17 1.082
C4: C3 1.336, F5 1.356, H18 1.075
F5: C4 1.356
C6: N2 1.462, C7 1.511, H19 1.085, H20 1.091
C7: C6 1.511, C8 1.396, C13 1.394
C8: C7 1.396, C9 1.390, H21 1.079
C9: C8 1.390, C10 1.382, H22 1.080
C10: C9 1.382, F11 1.344, C12 1.383
F11: C10 1.344
C12: C10 1.383, C13 1.390, H23 1.079
C13: C7 1.394, C12 1.390, H24 1.084

Double bond: C3=C4
Aromatic bonds: C7:C8, C7:C13, C8:C9, C9:C10, C10:C12, C12:C13

SMILES: CN(/C=C\F)Cc1ccc(F)cc1

---

atom x y z
N1 0.048 2.551 1.097
C2 0.745 1.546 0.737
C3 0.254 0.308 0.158
C4 0.897 -0.816 -0.265
C5 -0.114 -1.703 -0.743
C6 -1.290 -1.050 -0.571
O7 -1.088 0.175 -0.025
H8 -0.941 2.369 0.922
H9 1.824 1.592 0.863
H10 1.960 -0.982 -0.237
H11 0.014 -2.687 -1.156
H12 -2.312 -1.307 -0.779

Bonds of each atom but hydrogen, with their lengths:
N1: C2 1.275, H8 1.021
C2: N1 1.275, C3 1.452, H9 1.087
C3: C2 1.452, C4 1.362, O7 1.361
C4: C3 1.362, C5 1.427, H10 1.076
C5: C4 1.427, C6 1.356, H11 1.075
C6: C5 1.356, O7 1.356, H12 1.074
O7: C3 1.361, C6 1.356

Double bond: N1=C2
Aromatic bonds: C3:C4, C3:O7, C4:C5, C5:C6, C6:O7

SMILES: N=Cc1ccco1